# Bond lengths and angles of O=[N+]([O-])/C=C/C=C\c1ccncc1, calculated (isolated molecules, atoms numbered as in the SMILES, hydrogens last)

bond	length (Å)
O1=N2	1.223
N2-O3	1.226
N2-C4	1.451
C4=C5	1.335
C5-C6	1.447
C6=C7	1.347
C7-C8	1.469
C8:C9	1.396
C9:C10	1.388
C10:N11	1.336
N11:C12	1.335
C12:C13	1.390
C13:C8	1.395
C4-H14	1.077
C5-H15	1.081
C6-H16	1.083
C7-H17	1.084
C9-H18	1.081
C10-H19	1.082
C12-H20	1.082
C13-H21	1.080

angle	value (degrees)
O1-N2-O3	125.1
O1-N2-C4	119.1
O3-N2-C4	115.7
N2-C4-C5	120.5
C4-C5-C6	121.9
C5-C6-C7	125.4
C6-C7-C8	127.1
C7-C8-C9	119.6
C7-C8-C13	123.4
C9-C8-C13	117.0
C8-C9-C10	119.3
C9-C10-N11	123.8
C10-N11-C12	116.7
N11-C12-C13	124.0